Tautomeric equilibria (computed, gas phase, 298.15 K, ±0.02 eV)

| tautomer A | tautomer B | ΔH (A to B) (eV) | ΔG (A to B) (eV) |
| --- | --- | --- | --- |
| CSc1cnc(C(F)(F)F)[nH]1 | CSc1c[nH]c(C(F)(F)F)n1 | -0.060 | -0.070 |
| COC(=O)N1CC(C(C)C)C=C1O | COC(=O)N1CC(C(C)C)CC1=O | -0.689 | -0.708 |
| C=C(O)C1CCC(C(=C)O)C1 | CC(=O)C1CCC(C(C)=O)C1 | -1.063 | -1.067 |
| CC(O)=C1CCC(=C(C)O)C1 | CC(=O)C1CCC(C(C)=O)C1 | -0.878 | -0.882 |
| C=C(O)C1CCC(=C(C)O)C1 | CC(=O)C1CCC(C(C)=O)C1 | -0.920 | -0.923 |
| C=C(O)C1CCC(C(C)=O)C1 | CC(=O)C1CCC(C(C)=O)C1 | -0.405 | -0.456 |
| Nc1cccc(C(O)=CCl)c1 | Nc1cccc(C(=O)CCl)c1 | -0.280 | -0.288 |
| OCC=C(O)c1cccc(C2CC2)c1 | O=C(CCO)c1cccc(C2CC2)c1 | -0.479 | -0.482 |
| CC1C=C(O)N(Cl)CC1 | CC1CCN(Cl)C(=O)C1 | -0.784 | -0.793 |